**Calculated tautomeric equilibria (isolated molecules, 298.15 K, machine-learned potential, ±0.02 eV)**

tautomer A: tautomer B; ΔH (A to B) (eV); ΔG (A to B) (eV)
C=C(O)Oc1ccc(C)[nH]1: CC(=O)Oc1ccc(C)[nH]1; -1.154; -1.175